# Computed conformers (gas phase, atoms numbered as in the SMILES, hydrogens last, machine-learned potential, ±0.1 kcal/mol)

## COc1[nH]cc(C(F)(F)F)c1C(C)C

| conformer | shape | ΔE (kcal/mol) |
| --- | --- | --- |
| 1 | C1-O2-C3-N4 -77°; C5-C6-C7-F8 119°; C6-C11-C12-C13 127° | 0.00 |
| 2 | C1-O2-C3-N4 -97°; C5-C6-C7-F8 123°; C6-C11-C12-C13 -146° | 0.27 |
| 3 | C1-O2-C3-N4 -101°; C5-C6-C7-F8 -105°; C6-C11-C12-C13 -52° | 0.49 |
| 4 | C1-O2-C3-N4 -99°; C5-C6-C7-F8 -134°; C6-C11-C12-C13 -73° | 0.60 |

## COP(=O)(OC)OCCc1ccccc1

| conformer | shape | ΔE (kcal/mol) |
| --- | --- | --- |
| 1 | C1-O2-P3-O4 -47°; O2-P3-O5-C6 78°; O2-P3-O7-C8 -149°; P3-O7-C8-C9 131°; O7-C8-C9-C10 -58° | 0.00 |
| 2 | C1-O2-P3-O4 40°; O2-P3-O5-C6 -74°; O2-P3-O7-C8 -51°; P3-O7-C8-C9 144°; O7-C8-C9-C10 -64° | 0.25 |
| 3 | C1-O2-P3-O4 -42°; O2-P3-O5-C6 -173°; O2-P3-O7-C8 79°; P3-O7-C8-C9 78°; O7-C8-C9-C10 54° | 0.57 |
| 4 | C1-O2-P3-O4 53°; O2-P3-O5-C6 51°; O2-P3-O7-C8 151°; P3-O7-C8-C9 -131°; O7-C8-C9-C10 58° | 0.67 |
| 5 | C1-O2-P3-O4 -178°; O2-P3-O5-C6 -180°; O2-P3-O7-C8 83°; P3-O7-C8-C9 77°; O7-C8-C9-C10 52° | 1.20 |

## O=S(=O)(NC1CCCC1)[C@]12CC[C@H](CSc3nnco3)C[C@@H]1CC2

| conformer | shape | ΔE (kcal/mol) |
| --- | --- | --- |
| 1 | O1-S2-N4-C5 130°; S2-N4-C5-C6 164°; O1-S2-C10-C11 43°; C12-C13-C14-S15 170°; C13-C14-S15-C16 -76°; S2 on C10 axial; C24 on C10 equatorial; C14 on C13 equatorial; C23 on C22 equatorial | 0.00 |
| 2 | O1-S2-N4-C5 128°; S2-N4-C5-C6 166°; O1-S2-C10-C11 44°; C12-C13-C14-S15 170°; C13-C14-S15-C16 -77°; S2 on C10 axial; C24 on C10 equatorial; C14 on C13 equatorial; C23 on C22 equatorial | 0.54 |
| 3 | O1-S2-N4-C5 10°; S2-N4-C5-C6 -85°; O1-S2-C10-C11 44°; C12-C13-C14-S15 170°; C13-C14-S15-C16 -76°; S2 on C10 axial; C24 on C10 equatorial; C14 on C13 equatorial; C23 on C22 equatorial | 0.61 |
| 4 | O1-S2-N4-C5 -135°; S2-N4-C5-C6 81°; O1-S2-C10-C11 -178°; C12-C13-C14-S15 -65°; C13-C14-S15-C16 -96°; S2 on C10 axial; C24 on C10 equatorial; C14 on C13 equatorial; C23 on C22 equatorial | 1.74 |
| 5 | O1-S2-N4-C5 9°; S2-N4-C5-C6 -167°; O1-S2-C10-C11 -176°; C12-C13-C14-S15 56°; C13-C14-S15-C16 -98°; S2 on C10 axial; C24 on C10 equatorial; C14 on C13 equatorial; C23 on C22 equatorial | 1.81 |

## C1C[C@H]2OCN[C@H]2N1

| conformer | shape | ΔE (kcal/mol) |
| --- | --- | --- |
| 1 | differs in other angles | 0.00 |
| 2 | differs in other angles | 0.73 |
| 3 | differs in other angles | 2.06 |
| 4 | differs in other angles | 2.46 |
| 5 | differs in other angles | 3.78 |

## C1C[C@H]2OCN[C@@H]2N1

| conformer | shape | ΔE (kcal/mol) |
| --- | --- | --- |
| 1 | differs in other angles | 0.00 |
| 2 | differs in other angles | 1.54 |
| 3 | differs in other angles | 2.33 |
| 4 | differs in other angles | 2.81 |